**Isomers, computed (isolated molecules, 298.15 K, ±0.01 eV)**

**C8H10O2**

isomer	ΔH relative to the lowest isomer listed (eV)
C=C(/C=C/C(C)=O)[C@H]1CO1	0.000
C=C(/C=C\C(C)=O)[C@H]1CO1	0.249

**C7H7F3O2**

isomer	ΔH relative to the lowest isomer listed (eV)
CC(=O)/C=C/C=C\OC(F)(F)F	0.000
CC(=O)/C=C/C=C/OC(F)(F)F	0.009
CC(=O)/C=C\C=C/OC(F)(F)F	0.059
CC(=O)/C=C\C=C\OC(F)(F)F	0.067

**C5H10O2**

isomer	ΔH relative to the lowest isomer listed (eV)
CC[C@H](C)C(=O)O	0.000
CC1(C)OCCO1	1.126
C=C(O)CCOC	1.763
C[C@H](CO)[C@@H]1CO1	2.084
OOCC1CCC1	4.335